# Reaction energies (computed, gas phase, 298.15 K, ±0.04 eV)

| reaction | heat of reaction (eV) | ΔG (eV) |
| --- | --- | --- |
| C=C(C)CC(OC)(OC)OC(C)=O + O ⇌ COC(CC(C)CO)(OC)OC(C)=O | -0.305 | 0.207 |
| C=C(C)CC(OC)(OC)OC(C)=O + Cl ⇌ COC(CC(C)CCl)(OC)OC(C)=O | -0.553 | -0.077 |
| C=C(C)CC(OC)(OC)OC(C)=O + BrBr ⇌ COC(CC(C)(Br)CBr)(OC)OC(C)=O | -1.071 | -0.534 |
| C=C(C)CC(OC)(OC)OC(C)=O + Cl ⇌ COC(CC(C)(C)Cl)(OC)OC(C)=O | -0.618 | -0.121 |
| C=C(C)CC(OC)(OC)c1ccc(N)cc1 + Br ⇌ COC(CC(C)CBr)(OC)c1ccc(N)cc1 | -0.615 | -0.121 |
| C=C(C)CC(OC)(OC)c1ccc(N)cc1 + C=CC=C ⇌ COC(CC1(C)CC=CCC1)(OC)c1ccc(N)cc1 | -1.488 | -0.774 |
| C=C(C)CC(OC)(OC)c1ccc(N)cc1 + [H][H] ⇌ COC(CC(C)C)(OC)c1ccc(N)cc1 | -1.216 | -0.835 |
| C=C(C)CC(OC)(OC)c1ccc(N)cc1 + ClCl ⇌ C=C(C)C(Cl)C(OC)(OC)c1ccc(N)cc1 + Cl | -1.189 | -1.132 |